# Computed conformers (isolated molecules, atoms numbered as in the SMILES, hydrogens last, from a machine-learned potential, ±0.4 kJ/mol)

## O[C@H](c1cccc2ccccc12)[C@H]1CCCN1

conformer,shape,energy above the lowest (kJ/mol)
1,H18-O1-C2-C3 87°; O1-C2-C3-C4 -17°; O1-C2-C13-C14 -65°; hydrogen bond O1-H···N17 2.07 Å,0.0
2,H18-O1-C2-C3 168°; O1-C2-C3-C4 129°; O1-C2-C13-C14 -169°; hydrogen bond O1-H···N17 2.15 Å,5.2
3,H18-O1-C2-C3 165°; O1-C2-C3-C4 -44°; O1-C2-C13-C14 -172°; hydrogen bond O1-H···N17 2.15 Å,6.6
4,H18-O1-C2-C3 161°; O1-C2-C3-C4 -41°; O1-C2-C13-C14 -172°; hydrogen bond O1-H···N17 2.11 Å,7.8
5,H18-O1-C2-C3 90°; O1-C2-C3-C4 -123°; O1-C2-C13-C14 -66°; hydrogen bond O1-H···N17 2.09 Å,10.3

## O[C@H](c1cccc2ccccc12)c1nccc2ccccc12

conformer,shape,energy above the lowest (kJ/mol)
1,H23-O1-C2-C3 108°; O1-C2-C3-C4 -109°; O1-C2-C13-N14 16°; hydrogen bond O1-H···N14 1.97 Å,0.0
2,H23-O1-C2-C3 130°; O1-C2-C3-C4 109°; O1-C2-C13-N14 1°; hydrogen bond O1-H···N14 1.90 Å,2.9

## O[C@H](c1cccc2cnccc12)[C@H]1CCNCO1

conformer,shape,energy above the lowest (kJ/mol)
1,H19-O1-C2-C3 169°; O1-C2-C3-C4 130°; O1-C2-C13-C14 -175°; C2 on C13 equatorial; hydrogen bond O1-H···O18 2.15 Å,0.0
2,H19-O1-C2-C3 74°; O1-C2-C3-C4 -115°; O1-C2-C13-C14 -67°; C2 on C13 equatorial,6.0
3,H19-O1-C2-C3 -56°; O1-C2-C3-C4 -26°; O1-C2-C13-C14 69°; C2 on C13 equatorial,8.6
4,H19-O1-C2-C3 152°; O1-C2-C3-C4 -40°; O1-C2-C13-C14 -172°; C2 on C13 axial; hydrogen bond O1-H···O18 2.06 Å,11.0